Reaction energies, computed (isolated molecules, 298.15 K, ±0.6 kcal/mol)

reaction	type	heat of reaction (kcal/mol)	Gibbs energy of reaction (kcal/mol)	log10 K
COC(C)=NCBr + Cl -> COC(C)=NCCl + Br	exchange of bromine for chlorine	2.4	2.3	-1.7
COC(C)=NCBr + [H][H] -> COC(C)NCBr	hydrogenation of the C=N bond	-15.3	-6.2	4.6
COC(C)=NCBr + ClCl -> CC(=NCBr)OCCl + Cl	chlorination of a saturated carbon	-28.5	-28.0	20.5
COC(C)=NCBr + C -> CC + COC=NCBr	exchange of groups with methane	8.5	7.8	-5.7
CCNC(=O)NC + ClCl -> CNC(=O)NCCCl + Cl	chlorination of a saturated carbon	-30.0	-29.3	21.5
CCNC(=O)NC + ClCl -> CNC(=O)NC(C)Cl + Cl	chlorination of a saturated carbon	-33.4	-32.4	23.8
CCNC(=O)NC + O -> CCN + CNC(=O)O	hydrolysis of the C(=O)-N bond	3.5	1.8	-1.3
CCNC(=O)NC + O -> CCNC(=O)O + CN	hydrolysis of the C(=O)-N bond	3.3	2.1	-1.6
COCC#CCC(=O)O + [H][H] -> COCC=CCC(=O)O	hydrogenation of the C#C bond to C=C	-42.2	-33.1	24.2
COCC#CCC(=O)O + CO -> COCC#CCC(=O)OC + O	esterification with methanol	-5.0	-3.7	2.7
COCC#CCC(=O)O + C -> CCC#CCOC + O=CO	exchange of groups with methane	7.2	5.1	-3.7
COCC#CCC(=O)O + ClCl -> O=C(O)CC#CCOCCl + Cl	chlorination of a saturated carbon	-32.9	-31.9	23.4
CSC1CCCC(N)O1 + ClCl -> CSC1CCC(Cl)C(N)O1 + Cl	chlorination of a saturated carbon	-28.3	-27.6	20.2
CSC1CCCC(N)O1 + OO -> CS(=O)C1CCCC(N)O1 + O	oxidation of the sulfur atom with hydrogen peroxide	-50.3	-48.6	35.6
CSC1CCCC(N)O1 + ClCl -> CSC1CCCC(N)(Cl)O1 + Cl	chlorination of a saturated carbon	-34.5	-33.5	24.6
C=CC(N=C=O)C(F)F + C -> C=CCN=C=O + CC(F)F	exchange of groups with methane	2.9	0.3	-0.2
C=CC(N=C=O)C(F)F + ClCl -> C=CC(N=C=O)C(F)(F)Cl + Cl	chlorination of a saturated carbon	-28.0	-27.0	19.8
C=CC(N=C=O)C(F)F + [H][H] -> CCC(N=C=O)C(F)F	hydrogenation of the C=C bond	-31.8	-23.3	17.1
C=CC(N=C=O)C(F)F + BrBr -> O=C=NC(C(F)F)C(Br)CBr	addition of bromine to the C=C bond	-25.0	-12.9	9.4
C#CCC1OC1CN + ClCl -> C#CCC1(Cl)OC1CN + Cl	chlorination of a saturated carbon	-30.5	-29.8	21.9
C#CCC1OC1CN + ClCl -> C#CC(Cl)C1OC1CN + Cl	chlorination of a saturated carbon	-25.6	-25.1	18.4
C#CCC1OC1CN + O -> C#CCC(O)C(O)CN	opening of the epoxide with water	-25.6	-13.8	10.1
C#CCC1OC1CN + C -> C#C + CCC1OC1CN	exchange of groups with methane	6.2	6.4	-4.7